## Car of single atoms of H and N, H13N13, computed

Start (Å):
N -3.78 0.08 -0.05
H -2.64 -0.05 -0.05
N -1.61 -0.08 0.01
H -0.49 0.12 -0.03
N 0.59 0.07 -0.04
H 1.78 0.09 -0.08
N 2.82 -0.04 0.10
H 3.72 0.20 -0.03
N 3.76 1.41 -0.06
H 2.72 1.46 -0.08
N 1.81 1.60 0.01
H 1.38 2.57 -0.03
N 0.41 2.98 0.09
H -0.68 2.94 -0.02
N -1.64 2.71 0.06
H -2.11 1.80 0.07
N -2.98 1.45 -0.01
H -3.72 1.10 -0.07
N -1.13 -1.15 0.01
H -3.35 -1.07 0.10
N -2.77 -2.03 0.06
H -1.76 -2.05 -0.07
N 3.22 -1.00 0.10
H 1.20 -1.06 -0.05
N 1.78 -1.95 -0.05
H 2.78 -1.93 -0.05

Relaxed: H4N4, 2 H2N2, 2 H2N, N2 (nitrogen) and HN
Energy released: 54.5 eV, ±2%

Heated to 2200 K, 1.5 ps at each temperature: H4N4, H3N2, 2 H2N2, H2N and N2

* * *

## Heart of single atoms of Mg and O, Mg10O10

Start (Å):
O (-0.07, 2.04, 0.06); Mg (0.82, 3.79, 0.13); O (2.45, 4.69, -0.11); Mg (4.54, 4.44, 0.07); O (5.96, 3.28, -0.05); Mg (6.46, 1.53, -0.02); O (5.87, -0.24, -0.18); Mg (4.66, -1.91, 0.02); O (3.05, -3.13, 0.01); Mg (1.77, -4.46, 0.03); O (0.47, -5.96, 0.04); Mg (-1.68, -4.49, 0.01); O (-3.23, -3.18, 0.00); Mg (-4.64, -1.75, 0.07); O (-5.86, -0.24, 0.08); Mg (-6.44, 1.52, -0.13); O (-5.99, 3.35, 0.02); Mg (-4.45, 4.47, 0.00); O (-2.51, 4.72, -0.02); Mg (-0.93, 3.76, -0.06)

Relaxed: Mg10O10
Energy released: 311 kcal/mol, ±2%

* * *

## Wheel of single atoms of H, Na and O, Na18H4O5

Start (Å):
Na 5.33 0.04 0.01
Na 4.67 1.73 -0.02
Na 3.95 3.31 0.03
Na 2.56 4.48 0.03
Na 0.85 4.95 -0.05
Na -0.95 5.03 0.05
Na -2.61 4.49 0.03
Na -3.80 3.16 -0.06
Na -4.68 1.68 -0.02
Na -5.24 0.08 -0.01
Na -4.75 -1.62 -0.09
Na -3.90 -3.29 -0.00
Na -2.55 -4.44 -0.03
Na -0.85 -5.00 -0.04
Na 0.85 -4.86 -0.02
Na 2.61 -4.45 -0.03
Na 3.80 -3.37 -0.04
Na 4.70 -1.73 -0.18
O -3.43 -0.02 -0.04
O -1.84 0.07 -0.07
O 0.03 -0.07 0.05
O 1.70 -0.01 -0.05
O 3.51 -0.04 0.03
H -0.03 -3.39 0.05
H 0.06 -1.55 -0.05
H -0.02 1.77 -0.00
H 0.08 3.49 -0.01

Relaxed: Na18H2O5 and H2
Energy released: 1287 kcal/mol, ±2%

Relaxed positions (Å):
Na (9.01, 1.30, 0.34); Na (6.04, 3.05, -0.03); Na (6.95, 6.28, 0.21); Na (3.60, 6.03, 0.06); Na (1.57, 8.67, -0.46); Na (-0.40, 6.02, -0.08); Na (-3.22, 7.80, 0.15); Na (-4.04, 4.48, -0.28); Na (-5.63, 0.95, -0.14); Na (-8.45, -1.32, -0.14); Na (-5.58, -2.62, 0.13); Na (-9.39, -4.74, 0.70); Na (-6.41, -5.95, -0.32); Na (-2.85, -5.69, 0.06); Na (1.06, -6.46, 0.02); Na (4.30, -7.38, -0.13); Na (3.81, -4.04, -0.13); Na (5.71, -0.41, -0.05); O (-6.56, -0.79, 0.73); O (-6.46, -0.90, -0.85); O (3.73, -1.71, -0.60); O (4.51, -2.14, 0.62); O (7.02, 1.23, 0.02); H (-0.93, -6.18, 0.12); H (2.95, -1.33, -0.18); H (-0.52, 3.12, -0.13); H (0.22, 3.18, -0.18)

Heated to 2200 K, 1.5 ps at each temperature: Na16HO5, HNa2 and H2 (hydrogen)

* * *

## Wheel of single atoms of H, O and Si, Si5H18O4

Start (Å):
H (3.87, -0.08, 0.04); H (3.68, 1.24, -0.05); H (2.98, 2.48, 0.00); H (1.99, 3.51, 0.00); H (0.69, 3.80, 0.02); H (-0.74, 3.79, -0.08); H (-2.01, 3.36, -0.05); H (-2.97, 2.49, -0.09); H (-3.65, 1.34, 0.00); H (-3.96, -0.07, 0.10); H (-3.63, -1.40, 0.16); H (-2.93, -2.46, 0.04); H (-2.06, -3.49, 0.00); H (-0.66, -3.79, -0.02); H (0.71, -3.75, -0.04); H (2.02, -3.48, -0.05); H (2.99, -2.47, 0.04); H (3.71, -1.35, 0.00); Si (-2.75, 0.12, 0.05); Si (-1.37, -0.00, -0.03); Si (-0.03, 0.04, 0.02); Si (1.37, 0.08, -0.09); Si (2.69, -0.03, -0.03); O (-0.02, -2.65, -0.01); O (0.09, -1.27, -0.04); O (-0.04, 1.32, -0.13); O (0.07, 2.67, 0.07)

Relaxed: Si5H4O2, 2 H2O (water) and 5 H2
Energy released: 11434 kJ/mol, ±2%